Electron affinities of radicals (calculated, gas phase, 298.15 K, from a machine-learned potential, ±2 kJ/mol)

| radical | anion | electron affinity (kJ/mol) |
| --- | --- | --- |
| CC(C)(C)C1CCCCC1[NH] | CC(C)(C)C1CCCCC1[NH-] | 101.2 |
| FC(F)(F)c1cccc([S])c1 | FC(F)(F)c1cccc([S-])c1 | 266.4 |